Calculated conformers of CC(=O)N[C@H]1CCC[C@H](S(C)(=O)=O)N1 (isolated molecules, atoms numbered as in the SMILES, hydrogens last, from a machine-learned potential, ±0.004 eV)

conformer: shape, energy above the lowest (eV)
1: C1-C2-N4-C5 176°; C2-N4-C5-C6 176°; C8-C9-S10-C11 -174°; N4 on C5 equatorial; S10 on C9 axial; hydrogen bond N14-H···O3 2.27 Å, 0.000
2: C1-C2-N4-C5 177°; C2-N4-C5-C6 78°; C8-C9-S10-C11 -59°; N4 on C5 axial; S10 on C9 equatorial, 0.122
3: C1-C2-N4-C5 -173°; C2-N4-C5-C6 79°; C8-C9-S10-C11 74°; N4 on C5 equatorial; S10 on C9 axial, 0.157
4: C1-C2-N4-C5 177°; C2-N4-C5-C6 172°; C8-C9-S10-C11 68°; N4 on C5 equatorial; S10 on C9 axial, 0.159
5: C1-C2-N4-C5 169°; C2-N4-C5-C6 73°; C8-C9-S10-C11 171°; N4 on C5 axial; S10 on C9 equatorial, 0.169